Calculated reaction enthalpies from bond strengths (isolated molecules, 298.15 K, bond dissociation enthalpies in kcal/mol, ±0.6 kcal/mol)

CC(O)C(O)c1ccc([N+](=O)[O-])cc1 + hydrogen chloride (Cl) -> chloromethane (CCl) + O=[N+]([O-])c1ccc(C(O)CO)cc1: ΔH 11.8 kcal/mol
  broken: C-C in CC(O)C(O)c1ccc([N+](=O)[O-])cc1 88.9, Cl-H in hydrogen chloride (Cl) 103.0
  formed: C-Cl in chloromethane (CCl) 83.6, C-H in O=[N+]([O-])c1ccc(C(O)CO)cc1 96.5

CC(C)(C)CC(=O)Nc1cccc(O)c1 + water (O) -> CC(C)(C)CO + O=CNc1cccc(O)c1: ΔH 17.6 kcal/mol
  broken: C-C in CC(C)(C)CC(=O)Nc1cccc(O)c1 88.0, O-H in water (O) 118.6
  formed: C-O in CC(C)(C)CO 94.9, C-H in O=CNc1cccc(O)c1 94.1

CC(C)c1cnccc1C(F)(F)F + hydrogen sulfide (S) -> FC(F)(F)c1ccncc1S + propane (CCC): ΔH 7.0 kcal/mol
  broken: C-C in CC(C)c1cnccc1C(F)(F)F 101.9, S-H in hydrogen sulfide (S) 90.9
  formed: C-S in FC(F)(F)c1ccncc1S 87.4, C-H in propane (CCC) 98.4